## Conformers of CO/C=N/CCN (computed, gas phase, atoms numbered as in the SMILES, hydrogens last, from a machine-learned potential, ±0.4 kJ/mol)

conformer	shape	relative energy (kJ/mol)
1	C1-O2-C3-N4 -1°; C3-N4-C5-C6 118°; N4-C5-C6-N7 -64°; C5-C6-N7-H16 -177°	0.00
2	C1-O2-C3-N4 0°; C3-N4-C5-C6 124°; N4-C5-C6-N7 60°; C5-C6-N7-H16 66°	2.36
3	C1-O2-C3-N4 0°; C3-N4-C5-C6 -118°; N4-C5-C6-N7 -176°; C5-C6-N7-H16 -59°	5.68
4	C1-O2-C3-N4 -1°; C3-N4-C5-C6 -100°; N4-C5-C6-N7 71°; C5-C6-N7-H16 -163°	6.63